Conformers, computed (gas phase, atoms numbered as in the SMILES, hydrogens last, from a machine-learned potential, ±0.4 kJ/mol)

O=[N+]([O-])c1cc(CO)[nH]n1

conformer: shape, ΔE (kJ/mol)
1: O1-N2-C4-C5 180°; C5-C6-C7-O8 148°; C6-C7-O8-H14 -72°, 0.00
2: O1-N2-C4-C5 -180°; C5-C6-C7-O8 -180°; C6-C7-O8-H14 -178°, 0.07
3: O1-N2-C4-C5 0°; C5-C6-C7-O8 40°; C6-C7-O8-H14 55°, 8.60

C/C=C/c1cccc(C(C)C)c1

1: C2-C3-C4-C5 11°; C7-C8-C9-C10 121°, 0.00
2: C2-C3-C4-C5 12°; C7-C8-C9-C10 62°, 0.16
3: C2-C3-C4-C5 164°; C7-C8-C9-C10 116°, 0.18

COC(=O)[C@@H]1C[C@@H]2CCC[C@@]2(OC(=O)[C@@]23OCC[C@H]2OCS3)C1

1: C1-O2-C3-O4 -3°; O2-C3-C5-C6 -45°; C10-C11-O12-C13 68°; C11-O12-C13-O14 4°; O12-C13-C15-O16 171°, 0.00
2: C1-O2-C3-O4 0°; O2-C3-C5-C6 161°; C10-C11-O12-C13 67°; C11-O12-C13-O14 2°; O12-C13-C15-O16 152°, 7.44
3: C1-O2-C3-O4 -3°; O2-C3-C5-C6 -49°; C10-C11-O12-C13 75°; C11-O12-C13-O14 -13°; O12-C13-C15-O16 -16°, 10.00
4: C1-O2-C3-O4 -2°; O2-C3-C5-C6 -48°; C10-C11-O12-C13 73°; C11-O12-C13-O14 -2°; O12-C13-C15-O16 76°, 11.05
5: C1-O2-C3-O4 1°; O2-C3-C5-C6 135°; C10-C11-O12-C13 72°; C11-O12-C13-O14 -7°; O12-C13-C15-O16 -24°, 11.27